## Computed acidities (gas phase, 298.15 K, ±0.017 eV)

### OCC(F)(F)F

ion formed: atom, deprotonation enthalpy (eV)
- [O-]CC(F)(F)F: O, 15.694

### OCC(F)F

- [O-]CC(F)F: O, 15.908

### OCC1CO1

- [O-]CC1CO1: O, 16.179

### OCCF

- [O-]CCF: O, 16.136